# Computed tautomeric equilibria (isolated molecules, 298.15 K, from a machine-learned potential, ±0.7 kcal/mol)

| tautomer A | tautomer B | ΔH (A to B) (kcal/mol) | ΔG (A to B) (kcal/mol) |
| --- | --- | --- | --- |
| CCCN(C)C(O)=CCc1ccccc1 | CCCN(C)C(=O)CCc1ccccc1 | -25.1 | -25.2 |